Calculated geometry and vibrations (isolated molecules, Å, at the energy minimum)

O=CCC(=O)/C=C/c1ccccc1, C11H10O2

23
C11H10O2
C -0.15 -0.35 1.01
O 0.81 2.92 -1.99
C -0.19 0.06 -0.39
C -0.00 -0.28 -2.84
C -0.37 1.17 -3.14
H -0.02 -3.06 3.06
C -0.17 0.65 2.00
C -0.10 -1.69 1.42
C 0.01 -0.74 -1.45
O 0.30 -1.02 -3.75
H -0.21 1.69 1.69
H -0.10 -2.47 0.67
H -0.38 1.11 -0.56
C -0.12 0.32 3.34
C 0.81 2.07 -2.85
H -1.22 1.51 -2.55
H -0.59 1.22 -4.20
H 1.70 1.90 -3.48
C -0.06 -1.02 3.73
H 0.25 -1.80 -1.34
H -0.12 1.10 4.09
C -0.05 -2.02 2.76
H -0.03 -1.28 4.78

Harmonic vibrations (cm^-1): 26, 48, 73, 78, 105, 147, 198, 243, 286, 352, 407, 455, 470, 496, 572, 616, 627, 673, 703, 767, 800, 854, 856, 882, 903, 938, 991, 1006, 1015, 1017, 1023, 1050, 1066, 1102, 1166, 1175, 1202, 1235, 1264, 1286, 1304, 1332, 1352, 1372, 1415, 1473, 1485, 1533, 1625, 1649, 1676, 1715, 1776, 2955, 3075, 3146, 3164, 3178, 3183, 3188, 3195, 3204, 3212
Zero-point energy: 475 kJ/mol
Entropy at 298.15 K (vibrations below 60 cm^-1 counted as 60): 460.3 J/(mol K)
Rotational constants (GHz): 1.634, 0.393, 0.325

C#CC[C@H](C)N(N)c1ccc(OCc2cnnnc2SC)nn1, C14H17N7OS

40
C14H17N7OS
C -0.25 1.24 -3.17
H 0.62 -3.16 4.34
H -1.55 -3.01 2.92
H -0.84 -1.14 3.97
H 0.79 1.07 -2.88
O -1.02 0.07 -2.95
H -0.53 -4.24 2.48
H 1.58 -1.33 2.10
N 0.27 -0.72 0.25
H 2.99 -5.71 1.97
C -1.30 -2.43 -0.40
C -0.37 -1.85 0.51
C 1.39 -2.80 3.66
N -0.63 4.75 -1.86
H -2.21 -2.13 -2.32
H 0.87 6.20 -3.59
H 2.59 5.77 -3.76
N -0.05 -2.50 1.69
C 0.01 -0.72 3.42
H 1.82 5.81 -2.14
C -0.79 2.43 -2.44
C -1.52 -1.77 -1.57
N -2.40 3.52 -1.05
S 1.32 3.84 -3.43
H -1.80 -3.34 -0.14
N -1.75 4.65 -1.15
C 1.68 5.59 -3.20
H -0.36 0.03 2.72
C -1.93 2.43 -1.68
C 0.78 -1.80 2.67
H 2.12 -2.26 4.26
H -0.30 1.42 -4.24
C -0.79 -0.58 -1.78
H -2.53 1.53 -1.56
C 2.53 -4.88 2.45
N -1.01 -3.41 2.15
C -0.15 3.68 -2.50
N 0.06 -0.09 -0.92
H 0.65 -0.22 4.15
C 2.03 -3.94 3.00

Harmonic vibrations (cm^-1): 14, 20, 22, 41, 64, 74, 89, 99, 112, 129, 141, 152, 173, 182, 221, 226, 233, 258, 275, 283, 329, 340, 351, 376, 395, 402, 418, 430, 440, 471, 487, 537, 542, 563, 568, 606, 640, 652, 654, 662, 716, 731, 758, 769, 784, 818, 856, 866, 876, 906, 916, 943, 968, 983, 987, 999, 1002, 1017, 1034, 1047, 1057, 1075, 1101, 1113, 1127, 1156, 1164, 1204, 1218, 1233, 1267, 1296, 1312, 1314, 1323, 1335, 1358, 1361, 1372, 1380, 1393, 1405, 1410, 1434, 1465, 1470, 1479, 1481, 1497, 1501, 1509, 1548, 1597, 1603, 1655, 1689, 2177, 3030, 3043, 3052, 3067, 3088, 3099, 3104, 3118, 3140, 3166, 3175, 3207, 3212, 3247, 3450, 3462, 3553
Zero-point energy: 813 kJ/mol
Entropy at 298.15 K (vibrations below 60 cm^-1 counted as 60): 659.8 J/(mol K)
Rotational constants (GHz): 0.465, 0.102, 0.100